# Reaction enthalpies from bond strengths (computed, gas phase, 298.15 K, bond dissociation enthalpies in kJ/mol, from a machine-learned potential, ±2 kJ/mol)

CCCC(=O)CN=[N+]=[N-] + hydrogen chloride, Cl → [N-]=[N+]=NCC(=O)CCCCl + hydrogen, [H][H]; broken C-H in CCCC(=O)CN=[N+]=[N-] 425.3, Cl-H in hydrogen chloride, Cl 431.1; formed C-Cl in [N-]=[N+]=NCC(=O)CCCCl 359.9, H-H in hydrogen, [H][H] 435.4; ΔH 856.4 - 795.3 = 61.1 kJ/mol